Computed vibrations of C#CCCOC(=O)OCC1CCC1, C10H14O3 (gas phase, harmonic)

Harmonic vibrations (cm^-1): 27, 47, 56, 63, 86, 108, 145, 162, 208, 276, 305, 330, 354, 420, 424, 478, 616, 640, 647, 660, 698, 770, 790, 797, 811, 897, 914, 938, 952, 970, 978, 988, 1010, 1072, 1078, 1103, 1135, 1158, 1196, 1208, 1249, 1260, 1266, 1267, 1278, 1292, 1304, 1321, 1335, 1343, 1374, 1424, 1438, 1484, 1489, 1490, 1496, 1505, 1519, 1794, 2179, 3052, 3058, 3059, 3070, 3071, 3080, 3095, 3108, 3119, 3123, 3131, 3137, 3160, 3464
Zero-point energy: 142.0 kcal/mol
Entropy at 298.15 K (vibrations below 60 cm^-1 counted as 60): 493.3 J/(mol K)
Rotational constants (GHz): 1.788, 0.308, 0.288